Computed heats of reaction (gas phase, 298.15 K, ±0.04 eV)

| reaction | ΔH (eV) |
| --- | --- |
| CC(=O)C1CC(S(C)(=O)=O)Cc2cnncc21 + hydrogen, [H][H] ⇌ CC(O)C1CC(S(C)(=O)=O)Cc2cnncc21 | -0.577 |
| CC(=O)C1CC(S(C)(=O)=O)Cc2cnncc21 + hydrogen cyanide, C#N ⇌ CC(O)(C#N)C1CC(S(C)(=O)=O)Cc2cnncc21 | -0.386 |
| CC(=O)C1CC(S(C)(=O)=O)Cc2cnncc21 + hydroxylamine, NO ⇌ CC(=NO)C1CC(S(C)(=O)=O)Cc2cnncc21 + water, O | -0.466 |
| CC(=O)C1CC(S(C)(=O)=O)Cc2cnncc21 + methane, C ⇌ CC1CC(S(C)(=O)=O)Cc2cnncc21 + acetaldehyde, CC=O | 0.396 |
| CC(=O)C1CC(S(C)(=O)=O)Cc2cnncc21 + nitric acid, O[N+](=O)[O-] ⇌ CC(=O)C1CC(S(C)(=O)=O)Cc2cnnc([N+](=O)[O-])c21 + water, O | -1.090 |
| CC(=O)C1CC(S(C)(=O)=O)Cc2cnncc21 + methylamine, CN ⇌ CN=C(C)C1CC(S(C)(=O)=O)Cc2cnncc21 + water, O | -0.037 |
| CC(=O)C1CC(S(C)(=O)=O)Cc2cnncc21 + water, O ⇌ CC(O)(O)C1CC(S(C)(=O)=O)Cc2cnncc21 | -0.240 |
| CC(=O)C1CC(S(C)(=O)=O)Cc2cnncc21 + methanol, CO ⇌ COC(C)(O)C1CC(S(C)(=O)=O)Cc2cnncc21 | -0.273 |